Electron affinities of radicals, computed (isolated molecules, 298.15 K, machine-learned potential, ±0.5 kcal/mol):

| radical | anion | electron affinity (kcal/mol) |
| --- | --- | --- |
| [O]C(=O)C1CCCCC2CCCOC21 | O=C([O-])C1CCCCC2CCCOC21 | 79.9 |
| O=C(O)[C]1CCCCC2CCCOC12 | O=C(O)[C-]1CCCCC2CCCOC12 | 43.6 |
| [O]C(=O)C1CCCCCC2NCCC21F | O=C([O-])C1CCCCCC2NCCC21F | 90.5 |
| O=C(O)[C]1CCCCCC2NCCC12F | O=C(O)[C-]1CCCCCC2NCCC12F | 48.1 |
| [O]C(=O)C1CCCCCNC1 | O=C([O-])C1CCCCCNC1 | 80.1 |
| O=C(O)[C]1CCCCCNC1 | O=C(O)[C-]1CCCCCNC1 | 41.8 |
| O=C(O)[C]1CCCN1 | O=C(O)[C-]1CCCN1 | 20.3 |
| [O]C(=O)C1CCCNC1 | O=C([O-])C1CCCNC1 | 82.3 |
| O=C(O)[C]1CCCNC1 | O=C(O)[C-]1CCCNC1 | 39.3 |
| O=C(O)C1CCC[N]C1 | O=C(O)C1CCC[N-]C1 | 28.1 |
| [O]C(=O)C1CCCOC1 | O=C([O-])C1CCCOC1 | 81.9 |
| O=C(O)[C]1CCCOC1 | O=C(O)[C-]1CCCOC1 | 42.0 |